Reaction enthalpies from bond strengths, computed (gas phase, 298.15 K, bond dissociation enthalpies in kcal/mol, machine-learned potential, ±0.7 kcal/mol)

CC(=O)OCNc1cccc(S(C)(=O)=O)c1 + OO (hydrogen peroxide) -> CC(=O)OCO + CS(=O)(=O)c1cccc(NO)c1
Broken: C-N in CC(=O)OCNc1cccc(S(C)(=O)=O)c1 80.0, O-O in OO (hydrogen peroxide) 50.1
Formed: C-O in CC(=O)OCO 100.7, N-O in CS(=O)(=O)c1cccc(NO)c1 51.5
ΔH = 130.1 - 152.2 = -22.1 kcal/mol